## Computed electron affinities of radicals (gas phase, 298.15 K, ±0.03 eV)

radical: anion; electron affinity (eV)
[CH2]C(=O)Oc1cccc(C(=O)NCC(N)=O)c1: [CH2-]C(=O)Oc1cccc(C(=O)NCC(N)=O)c1; 2.488
CC(=O)Oc1cccc(C(=O)[N]CC(N)=O)c1: CC(=O)Oc1cccc(C(=O)[N-]CC(N)=O)c1; 3.584
CC(=O)Oc1cccc(C(=O)N[CH]C(N)=O)c1: CC(=O)Oc1cccc(C(=O)N[CH-]C(N)=O)c1; 1.772
CC(=O)Oc1cccc(C(=O)NCC([NH])=O)c1: CC(=O)Oc1cccc(C(=O)NCC([NH-])=O)c1; 3.578
CS[C](N)C(=O)NCC(F)(F)F: CS[C-](N)C(=O)NCC(F)(F)F; 1.576
CSC(N)C(=O)[N]CC(F)(F)F: CSC(N)C(=O)[N-]CC(F)(F)F; 3.470